Conformers (computed, isolated molecules, atoms numbered as in the SMILES, hydrogens last, machine-learned potential, ±0.4 kJ/mol):

C[C@H]1CCNC[C@@H](B(O)O)C1:

{"conformer": "1", "shape": "C6-C7-B8-O9 -141°; C7-B8-O9-H24 -177°; C7-B8-O10-H25 -3°; hydrogen bond O10-H···N5 1.96 Å", "relative_energy_kj_per_mol": 0.00}
{"conformer": "2", "shape": "C6-C7-B8-O9 146°; C7-B8-O9-H24 -4°; C7-B8-O10-H25 -178°", "relative_energy_kj_per_mol": 16.24}
{"conformer": "3", "shape": "C6-C7-B8-O9 -156°; C7-B8-O9-H24 4°; C7-B8-O10-H25 178°", "relative_energy_kj_per_mol": 24.75}
{"conformer": "4", "shape": "C6-C7-B8-O9 -162°; C7-B8-O9-H24 -178°; C7-B8-O10-H25 178°", "relative_energy_kj_per_mol": 35.20}

CC(C)[C@]1(Cl)C[C@H](Cc2nnc(Br)c(F)c2F)NCS1:

{"conformer": "1", "shape": "C1-C2-C4-Cl5 -60°; C6-C7-C8-C9 175°; C7-C8-C9-N10 -84°; C2 on C4 equatorial; Cl5 on C4 axial; C8 on C7 equatorial", "relative_energy_kj_per_mol": 0.00}
{"conformer": "2", "shape": "C1-C2-C4-Cl5 -64°; C6-C7-C8-C9 176°; C7-C8-C9-N10 -86°; C2 on C4 equatorial; Cl5 on C4 axial; C8 on C7 equatorial", "relative_energy_kj_per_mol": 1.82}
{"conformer": "3", "shape": "C1-C2-C4-Cl5 -60°; C6-C7-C8-C9 63°; C7-C8-C9-N10 -100°; C2 on C4 equatorial; Cl5 on C4 axial; C8 on C7 equatorial", "relative_energy_kj_per_mol": 2.45}
{"conformer": "4", "shape": "C1-C2-C4-Cl5 -175°; C6-C7-C8-C9 176°; C7-C8-C9-N10 -85°; C2 on C4 equatorial; Cl5 on C4 axial; C8 on C7 equatorial", "relative_energy_kj_per_mol": 3.68}
{"conformer": "5", "shape": "C1-C2-C4-Cl5 171°; C6-C7-C8-C9 -62°; C7-C8-C9-N10 -16°; C2 on C4 equatorial; Cl5 on C4 axial; C8 on C7 equatorial; hydrogen bond N18-H···N10 2.24 Å", "relative_energy_kj_per_mol": 5.53}

CCC[C@H](F)C1CCC1:

{"conformer": "1", "shape": "C1-C2-C3-C4 -179°; C2-C3-C4-F5 -61°; C3-C4-C6-C7 66°", "relative_energy_kj_per_mol": 0.00}
{"conformer": "2", "shape": "C1-C2-C3-C4 175°; C2-C3-C4-F5 -172°; C3-C4-C6-C7 170°", "relative_energy_kj_per_mol": 1.66}
{"conformer": "3", "shape": "C1-C2-C3-C4 -180°; C2-C3-C4-F5 -62°; C3-C4-C6-C7 -176°", "relative_energy_kj_per_mol": 3.11}
{"conformer": "4", "shape": "C1-C2-C3-C4 59°; C2-C3-C4-F5 -178°; C3-C4-C6-C7 63°", "relative_energy_kj_per_mol": 3.70}
{"conformer": "5", "shape": "C1-C2-C3-C4 -176°; C2-C3-C4-F5 62°; C3-C4-C6-C7 -179°", "relative_energy_kj_per_mol": 4.74}

C=C[C@@H]1CC[C@H](S(C)(=O)=O)CC1:

{"conformer": "1", "shape": "C1-C2-C3-C4 -11°; C5-C6-S7-C8 -65°; C2 on C3 axial; S7 on C6 equatorial", "relative_energy_kj_per_mol": 0.00}
{"conformer": "2", "shape": "C1-C2-C3-C4 -119°; C5-C6-S7-C8 175°; C2 on C3 axial; S7 on C6 equatorial", "relative_energy_kj_per_mol": 0.25}
{"conformer": "3", "shape": "C1-C2-C3-C4 -8°; C5-C6-S7-C8 176°; C2 on C3 axial; S7 on C6 equatorial", "relative_energy_kj_per_mol": 1.27}
{"conformer": "4", "shape": "C1-C2-C3-C4 -118°; C5-C6-S7-C8 -64°; C2 on C3 axial; S7 on C6 equatorial", "relative_energy_kj_per_mol": 1.60}
{"conformer": "5", "shape": "C1-C2-C3-C4 -122°; C5-C6-S7-C8 57°", "relative_energy_kj_per_mol": 16.94}

C=C[C@@H]1CC[C@@H](S(C)(=O)=O)CC1:

{"conformer": "1", "shape": "C1-C2-C3-C4 -119°; C5-C6-S7-C8 -62°; C2 on C3 equatorial; S7 on C6 equatorial", "relative_energy_kj_per_mol": 0.00}
{"conformer": "2", "shape": "C1-C2-C3-C4 -119°; C5-C6-S7-C8 64°; C2 on C3 equatorial; S7 on C6 equatorial", "relative_energy_kj_per_mol": 0.97}
{"conformer": "3", "shape": "C1-C2-C3-C4 3°; C5-C6-S7-C8 64°; C2 on C3 equatorial; S7 on C6 equatorial", "relative_energy_kj_per_mol": 2.47}
{"conformer": "4", "shape": "C1-C2-C3-C4 -115°; C5-C6-S7-C8 -58°", "relative_energy_kj_per_mol": 23.20}
{"conformer": "5", "shape": "C1-C2-C3-C4 -2°; C5-C6-S7-C8 -58°", "relative_energy_kj_per_mol": 24.39}

C#C[C@H]1C[C@H]1CC(C)=O:

{"conformer": "1", "shape": "C4-C5-C6-C7 153°; C5-C6-C7-C8 -165°", "relative_energy_kj_per_mol": 0.00}
{"conformer": "2", "shape": "C4-C5-C6-C7 -89°; C5-C6-C7-C8 174°", "relative_energy_kj_per_mol": 1.97}
{"conformer": "3", "shape": "C4-C5-C6-C7 -87°; C5-C6-C7-C8 170°", "relative_energy_kj_per_mol": 1.99}
{"conformer": "4", "shape": "C4-C5-C6-C7 166°; C5-C6-C7-C8 -83°", "relative_energy_kj_per_mol": 3.51}
{"conformer": "5", "shape": "C4-C5-C6-C7 -77°; C5-C6-C7-C8 -58°", "relative_energy_kj_per_mol": 6.89}